A distorted molecule: computed positions (Å), displacements from the relaxed shape (Å), forces (kcal/mol/Å, ±0.2) and work on the way back, half of force times distance (kcal/mol); atoms in the order of the SMILES, hydrogens last

# CC(C)C[C@@H](O)[C@@H](O)[S@](C)=O

atom x y z dx dy dz Fx Fy Fz work
C1 -1.477 -0.527 2.109 -0.084 -0.019 0.031 205.9 28.8 -106.9 10.6
C2 -1.756 0.513 1.002 0.051 0.036 0.010 -22.3 -23.3 -24.9 1.1
C3 -2.538 1.675 1.570 -0.021 -0.003 -0.034 31.4 -10.0 57.7 1.3
C4 -0.550 0.934 0.104 0.059 -0.023 -0.068 -22.0 30.6 96.9 4.3
C5 0.084 -0.209 -0.541 -0.073 -0.067 0.000 99.0 35.9 -12.1 4.8
O6 -0.638 -0.894 -1.457 0.017 -0.017 -0.006 -65.0 14.1 -54.7 0.5
C7 1.341 0.409 -1.276 -0.020 -0.013 -0.006 15.1 -16.9 8.0 0.1
O8 2.354 0.885 -0.361 0.023 0.050 0.004 -97.4 -10.6 12.9 1.4
S9 2.224 -0.859 -2.455 0.048 -0.078 -0.034 -45.2 70.0 -10.8 3.6
C10 2.282 -2.126 -1.361 0.022 0.068 -0.041 -60.1 -46.4 97.9 4.2
O11 3.508 -0.143 -2.478 -0.054 0.069 -0.026 39.1 -1.2 -6.5 1.0
H12 -0.550 -0.079 2.655 0.076 -0.009 -0.066 -40.9 -18.9 -2.3 1.4
H13 -2.237 -0.706 2.655 0.009 0.061 -0.049 -117.4 -27.3 90.7 3.6
H14 -1.013 -1.501 1.668 -0.014 -0.067 0.007 -27.0 34.8 15.4 0.9
H15 -2.426 -0.010 0.311 0.077 0.019 -0.007 -5.1 1.3 -2.7 0.2
H16 -2.862 2.372 0.872 -0.032 -0.017 0.033 -10.8 27.3 -34.6 0.6
H17 -1.855 2.224 2.297 -0.002 0.023 0.002 -22.2 -11.9 -14.3 0.1
H18 -3.429 1.317 2.112 -0.028 -0.052 -0.048 10.1 3.6 -1.6 0.2
H19 -0.890 1.689 -0.580 0.056 0.007 -0.002 -6.0 5.0 -17.1 0.1
H20 0.156 1.521 0.810 0.064 0.035 -0.014 -13.3 -26.9 -28.4 0.7
H21 0.525 -0.908 0.153 0.005 -0.039 -0.031 -5.9 -5.9 10.7 0.1
H22 -1.164 -0.213 -1.994 0.010 0.041 -0.027 24.6 -38.1 24.6 1.0
H23 1.050 1.206 -1.976 -0.009 -0.028 -0.031 -0.6 -2.6 3.2 0.0
H24 3.155 0.758 -0.791 -0.016 -0.047 0.073 63.7 -7.3 -39.2 1.8
H25 2.860 -2.898 -1.724 -0.084 -0.005 0.069 40.8 -33.8 -19.0 2.3
H26 1.242 -2.659 -1.284 -0.028 -0.025 -0.058 35.0 31.4 -6.4 0.7
H27 2.582 -1.872 -0.288 -0.076 -0.001 0.071 -3.6 -1.8 -36.3 1.2

Sum of the work: 47.7 kcal/mol. Energy above the relaxed shape: 47.1 kcal/mol